Calculated bond dissociation enthalpies (isolated molecules, 298.15 K, machine-learned potential, ±0.6 kcal/mol):

C=CC(C#N)OC(C)=O

| bond | radicals formed | bond dissociation enthalpy (kcal/mol) |
| --- | --- | --- |
| C-O | C=C[CH]C#N + CC([O])=O | 64.9 |
| C-H | C=C[C](C#N)OC(C)=O + [H] (hydrogen atom) | 81.2 |
| C-C | [CH]=C (vinyl radical) + CC(=O)O[CH]C#N | 90.9 |
| C-C | C=CC(C#N)O[C]=O + [CH3] (methyl radical) | 95.9 |
| C-H | [CH2]C(=O)OC(C#N)C=C + [H] (hydrogen atom) | 98.7 |
| C-C | C=C[CH]OC(C)=O + [C]#N | 98.8 |
| C-O | C=CC([O])C#N + C[C]=O (acetyl radical) | 100.5 |
| C-H | C=[C]C(C#N)OC(C)=O + [H] (hydrogen atom) | 111.3 |
| C-H | [CH]=CC(C#N)OC(C)=O + [H] (hydrogen atom) | 112.3 |

C=CC(C)OC(=O)Cc1ccc(C(F)(F)F)cc1

| bond | radicals formed | bond dissociation enthalpy (kcal/mol) |
| --- | --- | --- |
| C-C | C=C[CH]OC(=O)Cc1ccc(C(F)(F)F)cc1 + [CH3] (methyl radical) | 75.8 |
| C-O | C=C[CH]C + [O]C(=O)Cc1ccc(C(F)(F)F)cc1 | 76.2 |
| C-C | C=CC(C)O[C]=O + [CH2]c1ccc(C(F)(F)F)cc1 | 80.0 |
| C-H | C=C[C](C)OC(=O)Cc1ccc(C(F)(F)F)cc1 + [H] (hydrogen atom) | 84.5 |
| C-H | C=CC(C)OC(=O)[CH]c1ccc(C(F)(F)F)cc1 + [H] (hydrogen atom) | 85.3 |
| C-C | [CH2]C(=O)OC(C)C=C + FC(F)(F)c1cc[c]cc1 | 99.3 |
| C-C | [CH]=C (vinyl radical) + C[CH]OC(=O)Cc1ccc(C(F)(F)F)cc1 | 99.4 |
| C-O | C=CC(C)[O] + O=[C]Cc1ccc(C(F)(F)F)cc1 | 101.4 |
| C-H | [CH2]C(C=C)OC(=O)Cc1ccc(C(F)(F)F)cc1 + [H] (hydrogen atom) | 103.3 |
| C-H | C=[C]C(C)OC(=O)Cc1ccc(C(F)(F)F)cc1 + [H] (hydrogen atom) | 109.8 |
| C-C | C=CC(C)OC(=O)Cc1cc[c]cc1 + F[C](F)F | 110.9 |
| C-H | [CH]=CC(C)OC(=O)Cc1ccc(C(F)(F)F)cc1 + [H] (hydrogen atom) | 111.8 |
| C-H | C=CC(C)OC(=O)Cc1[c]cc(C(F)(F)F)cc1 + [H] (hydrogen atom) | 113.5 |
| C-H | C=CC(C)OC(=O)Cc1c[c]c(C(F)(F)F)cc1 + [H] (hydrogen atom) | 114.0 |
| C-F | C=CC(C)OC(=O)Cc1ccc([C](F)F)cc1 + [F] (fluorine atom) | 119.3 |

C=CC(C=C)OC(C)=O

| bond | radicals formed | bond dissociation enthalpy (kcal/mol) |
| --- | --- | --- |
| C-O | C=C[CH]C=C + CC([O])=O | 63.9 |
| C-H | C=C[C](C=C)OC(C)=O + [H] (hydrogen atom) | 78.0 |
| C-C | [CH]=C (vinyl radical) + C=C[CH]OC(C)=O | 83.9 |
| C-C | C=CC(C=C)O[C]=O + [CH3] (methyl radical) | 93.6 |
| C-H | [CH2]C(=O)OC(C=C)C=C + [H] (hydrogen atom) | 98.7 |
| C-O | C=CC([O])C=C + C[C]=O (acetyl radical) | 100.6 |
| C-H | C=[C]C(C=C)OC(C)=O + [H] (hydrogen atom) | 109.6 |
| C-H | [CH]=CC(C=C)OC(C)=O + [H] (hydrogen atom) | 111.7 |

C=CC(C=O)OC(=O)CCCO

| bond | radicals formed | bond dissociation enthalpy (kcal/mol) |
| --- | --- | --- |
| C-C | C=C[CH]OC(=O)CCCO + [CH]=O (formyl radical) | 66.6 |
| C-O | C=C[CH]C=O + [O]C(=O)CCCO | 69.0 |
| C-H | C=C[C](C=O)OC(=O)CCCO + [H] (hydrogen atom) | 79.4 |
| C-C | [CH2]C(=O)OC(C=C)C=O + [CH2]CO | 88.3 |
| C-C | [CH2]CC(=O)OC(C=C)C=O + [CH2]O | 88.4 |
| C-C | [CH]=C (vinyl radical) + O=C[CH]OC(=O)CCCO | 89.9 |
| C-H | C=CC([C]=O)OC(=O)CCCO + [H] (hydrogen atom) | 90.7 |
| C-H | C=CC(C=O)OC(=O)CC[CH]O + [H] (hydrogen atom) | 94.4 |
| C-H | C=CC(C=O)OC(=O)[CH]CCO + [H] (hydrogen atom) | 94.5 |
| C-O | [CH2]CCC(=O)OC(C=C)C=O + [OH] (hydroxyl radical) | 96.5 |
| C-C | C=CC(C=O)O[C]=O + [CH2]CCO | 97.1 |
| C-H | C=CC(C=O)OC(=O)C[CH]CO + [H] (hydrogen atom) | 99.8 |
| C-O | C=CC([O])C=O + O=[C]CCCO | 100.9 |
| O-H | C=CC(C=O)OC(=O)CCC[O] + [H] (hydrogen atom) | 106.6 |
| C-H | C=[C]C(C=O)OC(=O)CCCO + [H] (hydrogen atom) | 110.8 |
| C-H | [CH]=CC(C=O)OC(=O)CCCO + [H] (hydrogen atom) | 112.2 |

C=CC(C=O)OC(=O)CCO

| bond | radicals formed | bond dissociation enthalpy (kcal/mol) |
| --- | --- | --- |
| C-C | C=C[CH]OC(=O)CCO + [CH]=O (formyl radical) | 65.8 |
| C-O | C=C[CH]C=O + [O]C(=O)CCO | 69.5 |
| C-H | C=C[C](C=O)OC(=O)CCO + [H] (hydrogen atom) | 78.7 |
| C-C | [CH2]C(=O)OC(C=C)C=O + [CH2]O | 85.5 |
| C-H | C=CC([C]=O)OC(=O)CCO + [H] (hydrogen atom) | 90.5 |
| C-C | [CH]=C (vinyl radical) + O=C[CH]OC(=O)CCO | 91.0 |
| C-H | C=CC(C=O)OC(=O)C[CH]O + [H] (hydrogen atom) | 95.5 |
| C-O | [CH2]CC(=O)OC(C=C)C=O + [OH] (hydroxyl radical) | 96.3 |
| C-H | C=CC(C=O)OC(=O)[CH]CO + [H] (hydrogen atom) | 96.4 |
| C-C | C=CC(C=O)O[C]=O + [CH2]CO | 97.4 |
| C-O | C=CC([O])C=O + O=[C]CCO | 100.8 |
| O-H | C=CC(C=O)OC(=O)CC[O] + [H] (hydrogen atom) | 107.7 |
| C-H | C=[C]C(C=O)OC(=O)CCO + [H] (hydrogen atom) | 110.5 |
| C-H | [CH]=CC(C=O)OC(=O)CCO + [H] (hydrogen atom) | 111.7 |

C=CC(C=O)OC(=O)Cc1ccc(N)cc1

| bond | radicals formed | bond dissociation enthalpy (kcal/mol) |
| --- | --- | --- |
| C-C | C=C[CH]OC(=O)Cc1ccc(N)cc1 + [CH]=O (formyl radical) | 65.4 |
| C-O | C=C[CH]C=O + Nc1ccc(CC([O])=O)cc1 | 67.0 |
| C-H | C=C[C](C=O)OC(=O)Cc1ccc(N)cc1 + [H] (hydrogen atom) | 77.7 |
| C-C | C=CC(C=O)O[C]=O + [CH2]c1ccc(N)cc1 | 81.2 |
| C-H | C=CC(C=O)OC(=O)[CH]c1ccc(N)cc1 + [H] (hydrogen atom) | 83.2 |
| C-C | [CH]=C (vinyl radical) + Nc1ccc(CC(=O)O[CH]C=O)cc1 | 89.2 |
| C-H | C=CC([C]=O)OC(=O)Cc1ccc(N)cc1 + [H] (hydrogen atom) | 89.6 |
| N-H | C=CC(C=O)OC(=O)Cc1ccc([NH])cc1 + [H] (hydrogen atom) | 90.6 |
| C-O | C=CC([O])C=O + Nc1ccc(C[C]=O)cc1 | 99.3 |
| C-C | [CH2]C(=O)OC(C=C)C=O + Nc1cc[c]cc1 | 99.5 |
| C-N | C=CC(C=O)OC(=O)Cc1cc[c]cc1 + [NH2] (amino radical) | 103.9 |
| C-H | C=[C]C(C=O)OC(=O)Cc1ccc(N)cc1 + [H] (hydrogen atom) | 110.2 |
| C-H | [CH]=CC(C=O)OC(=O)Cc1ccc(N)cc1 + [H] (hydrogen atom) | 111.6 |
| C-H | C=CC(C=O)OC(=O)Cc1[c]cc(N)cc1 + [H] (hydrogen atom) | 112.9 |
| C-H | C=CC(C=O)OC(=O)Cc1c[c]c(N)cc1 + [H] (hydrogen atom) | 113.2 |

C=CC(CC#N)OC(=O)CC(F)(F)F

| bond | radicals formed | bond dissociation enthalpy (kcal/mol) |
| --- | --- | --- |
| C-C | C=C[CH]OC(=O)CC(F)(F)F + [CH2]C#N | 67.8 |
| C-O | C=C[CH]CC#N + [O]C(=O)CC(F)(F)F | 77.7 |
| C-H | C=C[C](CC#N)OC(=O)CC(F)(F)F + [H] (hydrogen atom) | 86.9 |
| C-C | [CH2]C(=O)OC(C=C)CC#N + F[C](F)F | 93.0 |
| C-C | C=CC(CC#N)O[C]=O + [CH2]C(F)(F)F | 93.3 |
| C-H | C=CC([CH]C#N)OC(=O)CC(F)(F)F + [H] (hydrogen atom) | 94.8 |
| C-H | C=CC(CC#N)OC(=O)[CH]C(F)(F)F + [H] (hydrogen atom) | 100.3 |
| C-O | C=CC([O])CC#N + O=[C]CC(F)(F)F | 101.2 |
| C-C | [CH]=C (vinyl radical) + N#CC[CH]OC(=O)CC(F)(F)F | 101.3 |
| C-H | C=[C]C(CC#N)OC(=O)CC(F)(F)F + [H] (hydrogen atom) | 110.7 |
| C-H | [CH]=CC(CC#N)OC(=O)CC(F)(F)F + [H] (hydrogen atom) | 111.7 |
| C-C | [CH2]C(C=C)OC(=O)CC(F)(F)F + [C]#N | 120.8 |
| C-F | C=CC(CC#N)OC(=O)C[C](F)F + [F] (fluorine atom) | 126.8 |

C=CC(CC#N)OC(=O)CC1CO1

| bond | radicals formed | bond dissociation enthalpy (kcal/mol) |
| --- | --- | --- |
| C-C | C=C[CH]OC(=O)CC1CO1 + [CH2]C#N | 67.3 |
| C-O | C=C[CH]CC#N + [O]C(=O)CC1CO1 | 76.7 |
| C-H | C=C[C](CC#N)OC(=O)CC1CO1 + [H] (hydrogen atom) | 85.5 |
| C-C | C=CC(CC#N)O[C]=O + [CH2]C1CO1 | 91.6 |
| C-C | [CH2]C(=O)OC(C=C)CC#N + [CH]1CO1 | 91.7 |
| C-H | C=CC(CC#N)OC(=O)[CH]C1CO1 + [H] (hydrogen atom) | 92.5 |
| C-H | C=CC([CH]C#N)OC(=O)CC1CO1 + [H] (hydrogen atom) | 94.3 |
| C-C | [CH]=C (vinyl radical) + N#CC[CH]OC(=O)CC1CO1 | 100.7 |
| C-O | C=CC([O])CC#N + O=[C]CC1CO1 | 101.6 |
| C-H | C=CC(CC#N)OC(=O)C[C]1CO1 + [H] (hydrogen atom) | 102.5 |
| C-H | C=CC(CC#N)OC(=O)CC1[CH]O1 + [H] (hydrogen atom) | 104.2 |
| C-H | C=[C]C(CC#N)OC(=O)CC1CO1 + [H] (hydrogen atom) | 110.3 |
| C-H | [CH]=CC(CC#N)OC(=O)CC1CO1 + [H] (hydrogen atom) | 111.7 |
| C-C | [CH2]C(C=C)OC(=O)CC1CO1 + [C]#N | 121.1 |